## Deprotonation enthalpies (calculated, isolated molecules, 298.15 K, machine-learned potential, ±0.03 eV)

### O=C(Cc1ccco1)Oc1ccccc1

ion formed: atom, deprotonation enthalpy (eV)
O=C([CH-]c1ccco1)Oc1ccccc1: C, 14.926

### C=C(C)C(C#N)CCc1ccccc1

C=C(C)[C-](C#N)CCc1ccccc1: C, 15.301

### C=CCCC(=O)NO

C=CCCC(=O)[N-]O: N, 14.809
C=CCCC(=O)N[O-]: O, 15.288
C=CC[CH-]C(=O)NO: C, 15.677